Isomers (calculated, isolated molecules, 298.15 K, machine-learned potential, ±0.3 kcal/mol)

**C15H27N3O2S**

isomer	relative enthalpy (kcal/mol)
O=C(N[C@H]1CCCCS1)N[C@@]12CCCOCN[C@H]1CCC2	2.3
O=C(N[C@H]1CCCCS1)N[C@@]12CCCOCN[C@@H]1CCC2	0.3
O=C(N[C@H]1CCCCS1)N[C@]12CCCOCN[C@H]1CCC2	1.8
O=C(N[C@H]1CCCCS1)N[C@]12CCCOCN[C@@H]1CCC2	0.0

**C7H14BNO5S**

isomer	relative enthalpy (kcal/mol)
CS(=O)(=O)[C@H]1[C@H](B(O)O)CC[C@H]1/C=N/O	2.3
CS(=O)(=O)[C@H]1[C@H](/C=N/O)CC[C@@H]1B(O)O	0.4
CS(=O)(=O)[C@H]1[C@H](B(O)O)CC[C@H]1/C=N\O	3.0
CS(=O)(=O)[C@H]1[C@H](/C=N\O)CC[C@@H]1B(O)O	0.0

**C12H20S**

isomer	relative enthalpy (kcal/mol)
C1CC[C@]23SCC[C@H]2CCC[C@@H]3C1	2.6
C1CC[C@]23SCC[C@@H]2CCC[C@H]3C1	17.0
C1CC[C@]23SCC[C@H]2CCC[C@H]3C1	0.0
C1CC[C@]23SCC[C@@H]2CCC[C@@H]3C1	2.8

**C10H12N2OS2**

isomer	relative enthalpy (kcal/mol)
S[C@H]1CNCC[C@@H](C#Cc2cncs2)O1	1.3
S[C@H]1CNCC[C@H](C#Cc2cncs2)O1	0.0

**C14H20N2O2**

isomer	relative enthalpy (kcal/mol)
C[C@H](c1nc(O)ccc1/C=N/O)C1CCCCC1	0.0
C[C@H](c1nc(O)ccc1/C=N\O)C1CCCCC1	2.0

**C13H22N2O2**

isomer	relative enthalpy (kcal/mol)
COC(=O)N1CN[C@H]2C[C@H]3CCCC[C@H]3[C@H]2C1	1.5
COC(=O)N1CN[C@H]2C[C@H]3CCCC[C@H]3[C@@H]2C1	0.1
COC(=O)N1CN[C@H]2C[C@H]3CCCC[C@@H]3[C@@H]2C1	5.2
COC(=O)N1CN[C@H]2C[C@@H]3CCCC[C@H]3[C@H]2C1	0.0